Electron affinities of radicals, computed (gas phase, 298.15 K, from a machine-learned potential, ±1.8 kJ/mol):

| radical | anion | electron affinity (kJ/mol) |
| --- | --- | --- |
| C=CCC=C[O] | C=CCC=C[O-] | 180.9 |
| [S]C1NC1(S)Br | [S-]C1NC1(S)Br | 307.3 |
| [S]C1(Br)NC1S | [S-]C1(Br)NC1S | 312.9 |